**Calculated reaction thermochemistry (isolated molecules, 298.15 K, ±0.7 kcal/mol)**

| reaction | reaction enthalpy (kcal/mol) | Gibbs energy of reaction (kcal/mol) |
| --- | --- | --- |
| C[Si](C)(C)CC(=O)OCB(O)O + ClCl -> C[Si](C)(C)C(Cl)C(=O)OCB(O)O + Cl | -24.4 | -24.3 |
| C[Si](C)(C)CC(=O)OCB(O)O + O -> C[Si](C)(C)CC(=O)O + OCB(O)O | 4.5 | 1.8 |
| C[Si](C)(C)CC(=O)OCB(O)O + C -> CC[Si](C)(C)C + O=COCB(O)O | 14.6 | 11.5 |
| C[Si](C)(C)CC(=O)OCB(O)O + ClCl -> C[Si](C)(CCl)CC(=O)OCB(O)O + Cl | -26.6 | -26.2 |
| C[Si](C)(C)CC(=O)OCB(O)O + C -> CC(=O)OCB(O)O + C[Si](C)(C)C | 4.2 | 1.6 |
| C[Si](C)(C)CC(=O)OCCN + C -> CCOC(=O)C[Si](C)(C)C + CN | 5.3 | 2.6 |
| C[Si](C)(C)CC(=O)OCCN + O -> C[Si](C)(C)CC(=O)O + NCCO | 3.4 | 1.2 |
| C[Si](C)(C)CC(=O)OCCN + ClCl -> C[Si](C)(C)C(Cl)C(=O)OCCN + Cl | -24.1 | -24.1 |
| C[Si](C)(C)CC(=O)OCCN + ClCl -> C[Si](C)(CCl)CC(=O)OCCN + Cl | -24.9 | -25.0 |
| C[Si](C)(C)CC(=O)OCCN + C -> CCN + COC(=O)C[Si](C)(C)C | 6.4 | 3.2 |
| C[Si](C)(C)COC(=O)CCC#N + O -> C[Si](C)(C)CO + N#CCCC(=O)O | 5.9 | 2.9 |
| C[Si](C)(C)COC(=O)CCC#N + C -> CC(=O)OC[Si](C)(C)C + CCC#N | 2.1 | -1.6 |
| C[Si](C)(C)COC(=O)CCC#N + C -> CC#N + CCC(=O)OC[Si](C)(C)C | 1.3 | -1.1 |
| C[Si](C)(C)COC(=O)CCC#N + O -> C[Si](C)(C)COC(=O)CCC(N)=O | -18.7 | -7.7 |
| C[Si](C)(C)COC(=O)CCC#N + ClCl -> C[Si](C)(CCl)COC(=O)CCC#N + Cl | -26.2 | -25.2 |
| C[Si](C)(C)COC(=O)CCC#N + ClCl -> C[Si](C)(C)C(Cl)OC(=O)CCC#N + Cl | -30.3 | -30.5 |
| C[Si](C)(C)COC(=O)Cc1ccncc1 + C -> CC(=O)OC[Si](C)(C)C + Cc1ccncc1 | 2.3 | -2.4 |
| C[Si](C)(C)COC(=O)Cc1ccncc1 + O[N+](=O)[O-] -> C[Si](C)(C)COC(=O)Cc1ccncc1[N+](=O)[O-] + O | -27.4 | -25.2 |
| C[Si](C)(C)COC(=O)Cc1ccncc1 + ClCl -> C[Si](C)(C)C(Cl)OC(=O)Cc1ccncc1 + Cl | -29.1 | -28.7 |
| C[Si](C)(C)COC(=O)Cc1ccncc1 + ClCl -> C[Si](C)(C)COC(=O)Cc1ccnc(Cl)c1 + Cl | -31.1 | -30.2 |
| C[Si](C)(C)COC(=O)Cc1ccncc1 + ClCl -> C[Si](C)(CCl)COC(=O)Cc1ccncc1 + Cl | -25.8 | -24.7 |
| C[Si](C)(C)COC(=O)Cc1ccncc1 + O[N+](=O)[O-] -> C[Si](C)(C)COC(=O)Cc1ccnc([N+](=O)[O-])c1 + O | -29.2 | -27.3 |
| C[Si](C)(C)COC(=O)Cc1ccncc1 + O -> C[Si](C)(C)CO + O=C(O)Cc1ccncc1 | 7.5 | 4.4 |
| C[Si](C)(C)COC(=O)Cc1ccncc1 + ClCl -> C[Si](C)(C)COC(=O)Cc1ccncc1Cl + Cl | -28.5 | -27.6 |
| Cc1ccc(CC(=O)OCCC#N)cc1 + ClCl -> Cc1ccc(CC(=O)OCCC#N)cc1Cl + Cl | -29.8 | -28.3 |
| Cc1ccc(CC(=O)OCCC#N)cc1 + O[N+](=O)[O-] -> Cc1ccc(CC(=O)OCCC#N)cc1[N+](=O)[O-] + O | -28.7 | -25.9 |
| Cc1ccc(CC(=O)OCCC#N)cc1 + ClCl -> Cc1ccc(CC(=O)OCCC#N)c(Cl)c1 + Cl | -29.4 | -28.8 |
| Cc1ccc(CC(=O)OCCC#N)cc1 + O -> Cc1ccc(CC(=O)O)cc1 + N#CCCO | 4.4 | 1.9 |
| Cc1ccc(CC(=O)OCCC#N)cc1 + ClCl -> Cc1ccc(CC(=O)OCC(Cl)C#N)cc1 + Cl | -23.1 | -22.4 |
| Cc1ccc(CC(=O)OCCC#N)cc1 + O -> Cc1ccc(CC(=O)OCCC(N)=O)cc1 | -20.1 | -8.2 |
| Cc1ccc(CC(=O)OCCC#N)cc1 + O[N+](=O)[O-] -> Cc1ccc(CC(=O)OCCC#N)c([N+](=O)[O-])c1 + O | -28.9 | -26.9 |
| Cc1ccc(CC(=O)OCCC#N)cc1 + ClCl -> Cc1ccc(C(Cl)C(=O)OCCC#N)cc1 + Cl | -24.6 | -24.2 |
| Cc1ccc(CC(=O)OCS)cc1 + C -> CCc1ccc(C)cc1 + O=COCS | 9.3 | 6.6 |
| Cc1ccc(CC(=O)OCS)cc1 + O[N+](=O)[O-] -> Cc1ccc(CC(=O)OCS)cc1[N+](=O)[O-] + O | -28.4 | -25.9 |
| Cc1ccc(CC(=O)OCS)cc1 + ClCl -> Cc1ccc(CC(=O)OCS)cc1Cl + Cl | -30.2 | -28.8 |
| Cc1ccc(CC(=O)OCS)cc1 + O[N+](=O)[O-] -> Cc1ccc(CC(=O)OCS)c([N+](=O)[O-])c1 + O | -29.8 | -27.7 |
| Cc1ccc(CC(=O)OCS)cc1 + ClCl -> Cc1ccc(C(Cl)C(=O)OCS)cc1 + Cl | -25.4 | -24.7 |
| Cc1ccc(CC(=O)OCS)cc1 + O -> Cc1ccc(CC(=O)O)cc1 + OCS | 3.6 | 1.4 |
| Cc1ccc(CC(=O)OCS)cc1 + ClCl -> Cc1ccc(CC(=O)OCS)c(Cl)c1 + Cl | -30.2 | -29.4 |
| Cc1ccc(CC(=O)OCS)cc1 + ClCl -> O=C(Cc1ccc(CCl)cc1)OCS + Cl | -27.2 | -26.1 |
| Cc1ccc(COC(=O)C[N+](=O)[O-])cc1 + ClCl -> Cc1ccc(COC(=O)C[N+](=O)[O-])cc1Cl + Cl | -29.9 | -28.5 |
| Cc1ccc(COC(=O)C[N+](=O)[O-])cc1 + ClCl -> Cc1ccc(COC(=O)C[N+](=O)[O-])c(Cl)c1 + Cl | -29.5 | -28.6 |
| Cc1ccc(COC(=O)C[N+](=O)[O-])cc1 + ClCl -> Cc1ccc(C(Cl)OC(=O)C[N+](=O)[O-])cc1 + Cl | -28.1 | -27.7 |
| Cc1ccc(COC(=O)C[N+](=O)[O-])cc1 + ClCl -> O=C(C[N+](=O)[O-])OCc1ccc(CCl)cc1 + Cl | -26.8 | -25.6 |
| Cc1ccc(COC(=O)C[N+](=O)[O-])cc1 + O[N+](=O)[O-] -> Cc1ccc(COC(=O)C[N+](=O)[O-])c([N+](=O)[O-])c1 + O | -28.6 | -26.6 |
| Cc1ccc(COC(=O)C[N+](=O)[O-])cc1 + 3 [H][H] -> Cc1ccc(COC(=O)CN)cc1 + 2 O | -109.1 | -106.3 |
| Cc1ccc(COC(=O)C[N+](=O)[O-])cc1 + O -> Cc1ccc(CO)cc1 + O=C(O)C[N+](=O)[O-] | 5.6 | 3.0 |
| Cc1ccc(COC(=O)C[N+](=O)[O-])cc1 + O[N+](=O)[O-] -> Cc1ccc(COC(=O)C[N+](=O)[O-])cc1[N+](=O)[O-] + O | -27.9 | -25.4 |
| N#CCC(=O)OCC(=O)O + C -> C#N + CCC(=O)OCC(=O)O | 4.3 | 3.8 |
| N#CCC(=O)OCC(=O)O + CO -> COC(=O)COC(=O)CC#N + O | -5.4 | -4.1 |
| N#CCC(=O)OCC(=O)O + ClCl -> N#CC(Cl)C(=O)OCC(=O)O + Cl | -19.1 | -18.4 |
| N#CCC(=O)OCC(=O)O -> COC(=O)CC#N + O=C=O | -8.0 | -19.0 |
| N#CCC(=O)OCC(=O)O + C -> CCC#N + O=COCC(=O)O | 5.0 | 3.0 |
| N#CCC(=O)OCC(=O)O + O -> N#CCC(=O)O + O=C(O)CO | 1.7 | 0.0 |
| N#CCC(=O)OCC(=O)O + CN -> CNC(=O)COC(=O)CC#N + O | -9.1 | -9.0 |
| N#CCC(=O)OCC(=O)O + ClCl -> N#CCC(=O)OC(Cl)C(=O)O + Cl | -23.5 | -22.9 |
| N#CCC(=O)OCC(N)=O + O -> N + N#CCC(=O)OCC(=O)O | 3.1 | 3.7 |
| N#CCC(=O)OCC(N)=O + ClCl -> N#CC(Cl)C(=O)OCC(N)=O + Cl | -18.7 | -17.5 |
| N#CCC(=O)OCC(N)=O + O -> NC(=O)COC(=O)CC(N)=O | -22.3 | -10.0 |
| N#CCC(=O)OCC(N)=O + C -> C#N + CCC(=O)OCC(N)=O | 5.3 | 4.7 |
| N#CCC(=O)OCC(N)=O + C -> CCC#N + NC(=O)COC=O | 5.6 | 3.6 |
| N#CCC(=O)OCC(N)=O + O -> N#CCC(=O)O + NC(=O)CO | 3.0 | 1.3 |
| N#CCC(=O)OCC(N)=O + ClCl -> N#CCC(=O)OC(Cl)C(N)=O + Cl | -25.4 | -24.6 |
| N#CCC(=O)OCC1CC1 + C -> CCC#N + O=COCC1CC1 | 4.9 | 3.0 |
| N#CCC(=O)OCC1CC1 + [H][H] -> CC(C)COC(=O)CC#N | -38.3 | -30.6 |
| N#CCC(=O)OCC1CC1 + O -> N#CCC(=O)O + OCC1CC1 | 5.1 | 3.5 |
| N#CCC(=O)OCC1CC1 + ClCl -> N#CC(Cl)C(=O)OCC1CC1 + Cl | -19.8 | -19.1 |
| N#CCC(=O)OCC1CC1 + C -> CC1CC1 + COC(=O)CC#N | 5.9 | 3.5 |
| N#CCC(=O)OCC1CC1 + O -> NC(=O)CC(=O)OCC1CC1 | -21.7 | -10.0 |
| N#CCC(=O)OCC1CC1 + [H][H] -> CCCCOC(=O)CC#N | -36.1 | -28.3 |
| N#CCC(=O)OCC1CC1 + ClCl -> N#CCC(=O)OCC1(Cl)CC1 + Cl | -28.9 | -27.9 |
| N#CCC(=O)OCC=O + OO -> N#CCC(=O)OCC(=O)O + O | -88.2 | -86.9 |
| N#CCC(=O)OCC=O + O -> NC(=O)CC(=O)OCC=O | -22.4 | -10.5 |
| N#CCC(=O)OCC=O + O -> N#CCC(=O)O + O=CCO | 1.3 | -0.2 |
| N#CCC(=O)OCC=O + ClCl -> N#CCC(=O)OC(Cl)C=O + Cl | -25.3 | -25.0 |
| N#CCC(=O)OCC=O + O -> N#CCC(=O)OCC(O)O | -9.5 | 2.0 |
| N#CCC(=O)OCC=O + NO -> N#CCC(=O)OCC=NO + O | -13.0 | -12.0 |
| N#CCC(=O)OCC=O + C#N -> N#CCC(=O)OCC(O)C#N | -14.3 | -2.7 |
| N#CCC(=O)OCC=O + CN -> CN=CCOC(=O)CC#N + O | -5.3 | -4.7 |
| N#CCC(=O)OCCN + C -> C#N + CCC(=O)OCCN | 5.6 | 5.1 |
| N#CCC(=O)OCCN + ClCl -> N#CCC(=O)OCC(N)Cl + Cl | -33.0 | -32.1 |
| N#CCC(=O)OCCN + ClCl -> N#CC(Cl)C(=O)OCCN + Cl | -19.3 | -18.7 |
| N#CCC(=O)OCCN + C -> CCOC(=O)CC#N + CN | 5.2 | 3.0 |
| N#CCC(=O)OCCN + O -> N#CCC(=O)O + NCCO | 4.2 | 3.1 |
| N#CCC(=O)OCCN + O -> NCCOC(=O)CC(N)=O | -22.4 | -9.5 |